Geometry of ClN1CCO[C@@H](C2CC2)C1, C7H12ClNO (computed, isolated molecules, Å, at the energy minimum)

22
C7H12ClNO
Cl -0.4268 1.7996 2.4423
N -1.2658 1.7244 0.8994
C -2.3304 0.7144 0.9896
C -1.8087 -0.7068 1.0597
O -0.9563 -0.9817 -0.0395
C 0.1689 -0.1095 -0.0490
C 1.0376 -0.4755 -1.2083
C 2.5083 -0.1781 -1.1162
C 2.0186 -1.5977 -1.0540
C -0.3026 1.3339 -0.1408
H -2.9597 0.9524 1.8449
H -2.9164 0.8394 0.0766
H -2.6319 -1.4163 1.0012
H -1.2715 -0.8686 2.0002
H 0.7340 -0.2463 0.8830
H 0.5698 -0.3620 -2.1774
H 2.8691 0.2689 -0.2011
H 3.0154 0.1476 -2.0108
H 2.1974 -2.2337 -1.9066
H 2.0444 -2.0974 -0.0973
H -0.8319 1.4699 -1.0875
H 0.5385 2.0231 -0.1085

Rotational constants (GHz): 1.992, 0.764, 0.644